## Enthalpies of homolysis of CCOC(=O)C(O)S, calculated (isolated molecules, 298.15 K, some bonds left out, machine-learned potential, ±0.5 kcal/mol)

| bond | radicals formed | enthalpy of homolysis (kcal/mol) |
| --- | --- | --- |
| O-H | CCOC(=O)C([O])S + [H] | 107.1 |
| C-H | [CH2]COC(=O)C(O)S + [H] | 102.9 |
| C-O | CC[O] + O=[C]C(O)S | 101.8 |
| C-H | C[CH]OC(=O)C(O)S + [H] | 98.4 |
| C-C | [CH3] + [CH2]OC(=O)C(O)S | 91.3 |
| S-H | CCOC(=O)C(O)[S] + [H] | 88.4 |
| C-C | CCO[C]=O + O[CH]S | 85.3 |
| C-H | CCOC(=O)[C](O)S + [H] | 82.5 |
| C-O | CCOC(=O)[CH]S + [OH] | 80.4 |
| C-S | CCOC(=O)[CH]O + [SH] | 59.3 |